Relaxed molecules, calculated positions (Å). Atoms in the order of the SMILES, hydrogens last

## C=CO[C@@H](/C=C/c1ccc(Cl)cc1)[S@@](C)=O

Bonds of each atom but hydrogen, with their lengths:
C1: C2 1.327, H17 1.077, H18 1.079
C2: C1 1.327, O3 1.375, H19 1.081
O3: C2 1.375, C4 1.395
C4: O3 1.395, C5 1.487, S14 1.863, H20 1.096
C5: C4 1.487, C6 1.338, H21 1.084
C6: C5 1.338, C7 1.465, H22 1.083
C7: C6 1.465, C8 1.397, C13 1.400
C8: C7 1.397, C9 1.389, H23 1.081
C9: C8 1.389, C10 1.387, H24 1.079
C10: C9 1.387, Cl11 1.729, C12 1.391
Cl11: C10 1.729
C12: C10 1.391, C13 1.386, H25 1.079
C13: C7 1.400, C12 1.386, H26 1.081
S14: C4 1.863, C15 1.793, O16 1.483
C15: S14 1.793, H27 1.089, H28 1.087, H29 1.086
O16: S14 1.483

C4 [C@@H]: H20, C5, S14 clockwise seen from O3
C5=C6 E: C4 and C7 on opposite sides

29
C=CO[C@@H](/C=C/c1ccc(Cl)cc1)[S@@](C)=O
C 0.400 1.102 -4.370
C -0.359 1.473 -3.347
O -0.149 0.942 -2.096
C -0.994 1.396 -1.083
C -0.967 0.480 0.088
C -0.162 -0.585 0.179
C -0.083 -1.513 1.310
C 0.915 -2.491 1.302
C 1.048 -3.399 2.345
C 0.164 -3.331 3.412
Cl 0.307 -4.460 4.714
C -0.843 -2.372 3.447
C -0.961 -1.472 2.400
S -0.570 3.116 -0.507
C 1.197 2.845 -0.373
O -0.781 4.011 -1.671
H 0.213 1.527 -5.342
H 1.203 0.391 -4.249
H -1.153 2.203 -3.416
H -2.015 1.535 -1.456
H -1.641 0.751 0.892
H 0.498 -0.795 -0.654
H 1.598 -2.541 0.465
H 1.823 -4.150 2.334
H -1.525 -2.341 4.283
H -1.755 -0.739 2.432
H 1.390 2.060 0.356
H 1.578 2.576 -1.355
H 1.623 3.787 -0.039

## C#CCC(=O)/C=C\C=C

Bonds of each atom but hydrogen, with their lengths:
C1: C2 1.204, H10 1.061
C2: C1 1.204, C3 1.460
C3: C2 1.460, C4 1.529, H11 1.087, H12 1.093
C4: C3 1.529, O5 1.214, C6 1.476
O5: C4 1.214
C6: C4 1.476, C7 1.349, H13 1.082
C7: C6 1.349, C8 1.450, H14 1.085
C8: C7 1.450, C9 1.340, H15 1.078
C9: C8 1.340, H16 1.080, H17 1.083

C6=C7 Z: C4 and C8 on the same side

17
C#CCC(=O)/C=C\C=C
C 2.915 -1.704 1.634
C 1.712 -1.697 1.693
C 0.253 -1.676 1.728
C -0.359 -0.918 0.550
O -1.233 -1.440 -0.112
C 0.157 0.448 0.332
C -0.263 1.311 -0.616
C -1.280 1.094 -1.626
C -1.588 2.057 -2.506
H 3.975 -1.719 1.587
H -0.152 -2.685 1.715
H -0.079 -1.188 2.648
H 0.942 0.766 1.006
H 0.211 2.287 -0.638
H -1.780 0.139 -1.648
H -2.345 1.909 -3.262
H -1.085 3.016 -2.485

## CC(=O)C[C@@H](NCN)C(=O)O

Bonds of each atom but hydrogen, with their lengths:
C1: C2 1.501, H12 1.085, H13 1.091, H14 1.090
C2: C1 1.501, O3 1.214, C4 1.515
O3: C2 1.214
C4: C2 1.515, C5 1.523, H15 1.093, H16 1.089
C5: C4 1.523, N6 1.451, C9 1.545, H17 1.096
N6: C5 1.451, C7 1.427, H18 1.010
C7: N6 1.427, N8 1.480, H19 1.091, H20 1.090
N8: C7 1.480, H21 1.012, H22 1.012
C9: C5 1.545, O10 1.206, O11 1.325
O10: C9 1.206
O11: C9 1.325, H23 0.993

C5 [C@@H]: H17, N6, C9 clockwise seen from C4

23
CC(=O)C[C@@H](NCN)C(=O)O
C 2.327 -1.868 1.927
C 1.514 -0.831 1.209
O 2.005 0.196 0.787
C 0.039 -1.133 1.037
C -0.574 -0.356 -0.120
N -0.629 1.059 0.198
C -1.652 1.874 -0.373
N -1.502 2.130 -1.823
C 0.159 -0.779 -1.413
O 0.821 -1.787 -1.446
O -0.010 -0.024 -2.489
H 3.312 -1.478 2.162
H 2.422 -2.734 1.271
H 1.819 -2.197 2.833
H -0.467 -0.850 1.963
H -0.087 -2.205 0.895
H -1.609 -0.692 -0.251
H 0.293 1.471 0.222
H -1.684 2.809 0.188
H -2.609 1.369 -0.238
H -0.902 2.929 -1.984
H -2.395 2.337 -2.252
H -0.593 0.758 -2.301

## C[S@@](=O)COC(=O)CB(O)O

Bonds of each atom but hydrogen, with their lengths:
C1: S2 1.798, H12 1.088, H13 1.089, H14 1.087
S2: C1 1.798, O3 1.478, C4 1.822
O3: S2 1.478
C4: S2 1.822, O5 1.418, H15 1.087, H16 1.087
O5: C4 1.418, C6 1.348
C6: O5 1.348, O7 1.212, C8 1.493
O7: C6 1.212
C8: C6 1.493, B9 1.588, H17 1.086, H18 1.097
B9: C8 1.588, O10 1.353, O11 1.359
O10: B9 1.353, H19 0.965
O11: B9 1.359, H20 0.959

20
C[S@@](=O)COC(=O)CB(O)O
C 1.189 -2.502 2.562
S 0.202 -1.009 2.385
O 0.459 -0.174 3.577
C 1.246 -0.339 1.050
O 0.604 0.777 0.455
C -0.302 0.474 -0.496
O -0.531 -0.668 -0.830
C -0.964 1.686 -1.063
B -1.315 1.561 -2.607
O -1.431 0.369 -3.236
O -1.528 2.718 -3.288
H 1.070 -3.124 1.677
H 2.231 -2.232 2.728
H 0.799 -3.019 3.435
H 2.148 0.037 1.527
H 1.448 -1.114 0.315
H -0.392 2.580 -0.833
H -1.918 1.788 -0.532
H -1.250 -0.357 -2.626
H -1.766 2.550 -4.202

## C=CC(=C)/C=C/N(C)C

Bonds of each atom but hydrogen, with their lengths:
C1: C2 1.338, H10 1.080, H11 1.081
C2: C1 1.338, C3 1.467, H12 1.085
C3: C2 1.467, C4 1.346, C5 1.468
C4: C3 1.346, H13 1.082, H14 1.080
C5: C3 1.468, C6 1.346, H15 1.081
C6: C5 1.346, N7 1.380, H16 1.084
N7: C6 1.380, C8 1.448, C9 1.443
C8: N7 1.448, H17 1.088, H18 1.089, H19 1.097
C9: N7 1.443, H20 1.089, H21 1.089, H22 1.098

C5=C6 E: C3 and N7 on opposite sides

22
C=CC(=C)/C=C/N(C)C
C 2.226 -2.403 0.178
C 1.228 -2.452 1.068
C 0.196 -1.426 1.251
C -0.815 -1.665 2.107
C 0.309 -0.173 0.495
C -0.772 0.459 0.001
N -0.805 1.695 -0.611
C -1.786 1.850 -1.665
C 0.464 2.329 -0.878
H 2.337 -1.576 -0.508
H 2.946 -3.206 0.111
H 1.151 -3.313 1.723
H -0.899 -2.620 2.609
H -1.563 -0.916 2.321
H 1.300 0.231 0.342
H -1.746 -0.007 0.093
H -1.948 2.908 -1.860
H -2.729 1.409 -1.347
H -1.475 1.366 -2.599
H 0.285 3.326 -1.277
H 1.032 2.421 0.046
H 1.067 1.765 -1.602

## C#C/C=N/OC(=O)CC#C

Bonds of each atom but hydrogen, with their lengths:
C1: C2 1.205, H11 1.062
C2: C1 1.205, C3 1.422
C3: C2 1.422, N4 1.281, H12 1.085
N4: C3 1.281, O5 1.402
O5: N4 1.402, C6 1.378
C6: O5 1.378, O7 1.190, C8 1.514
O7: C6 1.190
C8: C6 1.514, C9 1.457, H13 1.090, H14 1.088
C9: C8 1.457, C10 1.202
C10: C9 1.202, H15 1.061

C3=N4 E: C2 and O5 on opposite sides

15
C#C/C=N/OC(=O)CC#C
C -1.573 -3.024 -2.739
C -0.846 -2.628 -1.863
C 0.045 -2.232 -0.828
N 0.007 -1.024 -0.403
O 0.967 -0.874 0.608
C 1.016 0.392 1.150
O 1.813 0.584 2.012
C 0.041 1.403 0.584
C 0.172 2.702 1.230
C 0.260 3.783 1.749
H -2.222 -3.358 -3.510
H 0.741 -2.952 -0.410
H -0.970 1.012 0.696
H 0.206 1.481 -0.489
H 0.346 4.733 2.214

## C=C(C)/C(CS(C)(=O)=O)=N\O

Bonds of each atom but hydrogen, with their lengths:
C1: C2 1.335, H12 1.081, H13 1.080
C2: C1 1.335, C3 1.500, C4 1.486
C3: C2 1.500, H14 1.086, H15 1.090, H16 1.088
C4: C2 1.486, C5 1.499, N10 1.283
C5: C4 1.499, S6 1.787, H17 1.088, H18 1.090
S6: C5 1.787, C7 1.764, O8 1.434, O9 1.432
C7: S6 1.764, H19 1.085, H20 1.088, H21 1.086
O8: S6 1.434
O9: S6 1.432
N10: C4 1.283, O11 1.397
O11: N10 1.397, H22 0.959

C4=N10 E: C5 and O11 on opposite sides

22
C=C(C)/C(CS(C)(=O)=O)=N\O
C 1.473 -1.479 -1.662
C 1.304 -0.598 -0.673
C 2.188 -0.541 0.537
C 0.161 0.349 -0.751
C -1.243 -0.174 -0.801
S -1.881 -0.605 0.812
C -2.043 0.954 1.622
O -0.879 -1.363 1.504
O -3.189 -1.153 0.615
N 0.243 1.629 -0.781
O 1.567 2.073 -0.758
H 0.807 -1.517 -2.513
H 2.298 -2.176 -1.645
H 2.603 0.454 0.671
H 1.606 -0.795 1.423
H 3.003 -1.255 0.437
H -1.928 0.557 -1.226
H -1.306 -1.107 -1.361
H -1.074 1.441 1.666
H -2.404 0.721 2.622
H -2.767 1.562 1.087
H 1.464 3.024 -0.825

## CC(C)(C)C[C@@H](Br)c1ccc(Cl)cc1

Bonds of each atom but hydrogen, with their lengths:
C1: C2 1.530, H15 1.087, H16 1.091, H17 1.091
C2: C1 1.530, C3 1.530, C4 1.527, C5 1.543
C3: C2 1.530, H18 1.091, H19 1.091, H20 1.090
C4: C2 1.527, H21 1.090, H22 1.091, H23 1.089
C5: C2 1.543, C6 1.523, H24 1.093, H25 1.092
C6: C5 1.523, Br7 1.977, C8 1.497, H26 1.086
Br7: C6 1.977
C8: C6 1.497, C9 1.395, C14 1.391
C9: C8 1.395, C10 1.386, H27 1.082
C10: C9 1.386, C11 1.391, H28 1.079
C11: C10 1.391, Cl12 1.731, C13 1.386
Cl12: C11 1.731
C13: C11 1.386, C14 1.391, H29 1.080
C14: C8 1.391, C13 1.391, H30 1.082

C6 [C@@H]: H26, Br7, C8 clockwise seen from C5

30
CC(C)(C)C[C@@H](Br)c1ccc(Cl)cc1
C 1.726 -0.292 -0.056
C 1.322 1.105 0.418
C 2.459 2.073 0.085
C 1.114 1.090 1.931
C 0.069 1.639 -0.306
C -1.266 1.021 0.089
Br -2.695 2.109 -0.737
C -1.477 -0.412 -0.289
C -1.318 -0.847 -1.605
C -1.475 -2.184 -1.935
C -1.795 -3.096 -0.934
Cl -1.985 -4.768 -1.340
C -1.973 -2.687 0.378
C -1.817 -1.340 0.690
H 0.991 -1.048 0.209
H 2.676 -0.572 0.401
H 1.857 -0.313 -1.139
H 2.238 3.077 0.450
H 3.390 1.740 0.545
H 2.617 2.131 -0.992
H 0.383 0.338 2.229
H 0.774 2.062 2.292
H 2.050 0.854 2.436
H -0.003 2.710 -0.102
H 0.207 1.538 -1.385
H -1.449 1.150 1.152
H -1.080 -0.133 -2.382
H -1.351 -2.524 -2.952
H -2.232 -3.409 1.138
H -1.957 -1.014 1.712